**Conformers of CC(=O)C/C=C/C=C\CCO, computed (gas phase, atoms numbered as in the SMILES, hydrogens last, ±0.1 kcal/mol)**

conformer: shape | relative energy (kcal/mol)
1: C1-C2-C4-C5 -87°; C2-C4-C5-C6 106°; C5-C6-C7-C8 175°; C7-C8-C9-C10 -93°; C8-C9-C10-O11 63° | 0.00
2: C1-C2-C4-C5 -81°; C2-C4-C5-C6 103°; C5-C6-C7-C8 176°; C7-C8-C9-C10 -92°; C8-C9-C10-O11 70° | 1.79
3: C1-C2-C4-C5 -81°; C2-C4-C5-C6 115°; C5-C6-C7-C8 -180°; C7-C8-C9-C10 -109°; C8-C9-C10-O11 -177° | 2.01
4: C1-C2-C4-C5 -84°; C2-C4-C5-C6 113°; C5-C6-C7-C8 -180°; C7-C8-C9-C10 96°; C8-C9-C10-O11 59° | 2.05
5: C1-C2-C4-C5 165°; C2-C4-C5-C6 -130°; C5-C6-C7-C8 -180°; C7-C8-C9-C10 -109°; C8-C9-C10-O11 -177° | 2.17